**Calculated isomers of C9H20BN3O2 (gas phase, 298.15 K, machine-learned potential, ±1 kJ/mol)**

isomer	ΔH relative to the lowest isomer listed (kJ/mol)
NC[C@H]1C[C@H]2CCN[C@H]2C[C@H]1NB(O)O	32.7
NC[C@H]1C[C@H]2CCN[C@@H]2C[C@H]1NB(O)O	26.6
NC[C@H]1C[C@H]2CCN[C@@H]2C[C@@H]1NB(O)O	6.5
NC[C@H]1C[C@H]2CCN[C@H]2C[C@@H]1NB(O)O	0.0